**Calculated enthalpies of isomers of C16H31N (gas phase, 298.15 K, machine-learned potential, ±0.3 kcal/mol)**

isomer: ΔH relative to the lowest isomer listed (kcal/mol)
- CC(C)(CN)[C@@H]1CCC[C@H]2CCCCC[C@@H]2C1: 0.0
- CC(C)(CN)[C@@H]1CCC[C@@H]2CCCCC[C@@H]2C1: 0.4
- CC(C)(CN)[C@@H]1CCC[C@@H]2CCCCC[C@H]2C1: 0.7
- CC(C)(CN)[C@@H]1CCC[C@H]2CCCCC[C@H]2C1: 1.9